Calculated isomers (isolated molecules, 298.15 K)

C13H11ClO2S (±0.03 eV):

| isomer | ΔH relative to the lowest isomer listed (eV) |
| --- | --- |
| O=C(Cc1ccc(Cl)cc1)SCc1ccco1 | 0.231 |
| O=C(Cc1cccs1)[C@@H](O)c1ccc(Cl)cc1 | 0.000 |

C9H9NO4 (±0.01 eV):

| isomer | ΔH relative to the lowest isomer listed (eV) |
| --- | --- |
| COC(=O)[C@@H]1C(=O)N[C@@H]1c1ccco1 | 0.096 |
| COC(=O)[C@@H]1C(=O)N[C@H]1c1ccco1 | 0.000 |

C11H19N9O3S (±0.015 eV):

| isomer | ΔH relative to the lowest isomer listed (eV) |
| --- | --- |
| CN[C@@H](c1nnnn1C(N)=O)[C@@H](C)/N=N/[C@@H]1CO[C@@H](/C=N/O)SC1 | 0.144 |
| CN[C@@H](c1nnnn1C(N)=O)[C@@H](C)/N=N/[C@H]1CO[C@@H](/C=N/O)SC1 | 0.015 |
| CN[C@@H](c1nnnn1C(N)=O)[C@@H](C)/N=N/[C@H]1CO[C@H](/C=N\O)SC1 | 0.000 |

C11H10O3 (±0.03 eV):

| isomer | ΔH relative to the lowest isomer listed (eV) |
| --- | --- |
| C#CCOC(=O)OCc1ccccc1 | 1.739 |
| O=C[C@@H](Cc1ccco1)c1ccco1 | 1.597 |
| O=C[C@@H]1C[C@@H](c2ccccc2)C(=O)O1 | 0.109 |
| O=C[C@@H]1C[C@@H](c2ccccc2)OC1=O | 0.000 |

C6H9F (±0.007 eV):

| isomer | ΔH relative to the lowest isomer listed (eV) |
| --- | --- |
| C=CC/C=C(\C)F | 0.044 |
| C=CC/C=C(/C)F | 0.000 |

C6H13NO2 (±0.018 eV):

| isomer | ΔH relative to the lowest isomer listed (eV) |
| --- | --- |
| CC(=O)C[C@@H](O)CCN | 0.727 |
| CC[C@@H](O)CNC(C)=O | 0.153 |
| CCC[C@@H](O)CC(N)=O | 0.000 |

C11H23NO (±0.01 eV):

| isomer | ΔH relative to the lowest isomer listed (eV) |
| --- | --- |
| CC(C)[C@@H]1CCC[C@H](C)N1CCO | 0.129 |
| CC(C)[C@@H]1CCC[C@@H](C)N1CCO | 0.000 |

C13H18FN3O (±0.012 eV):

| isomer | ΔH relative to the lowest isomer listed (eV) |
| --- | --- |
| O[C@@H](c1nnc2c(n1)CCCC2)[C@@H]1CC[C@H](F)C1 | 0.051 |
| O[C@@H](c1nnc2c(n1)CCCC2)[C@H]1CC[C@@H](F)C1 | 0.034 |
| O[C@@H](c1nnc2c(n1)CCCC2)[C@H]1CC[C@H](F)C1 | 0.000 |
| O[C@@H](c1nnc2c(n1)CCCC2)[C@@H]1CC[C@@H](F)C1 | 0.000 |